# Bonds broken and formed (calculated, gas phase, 298.15 K, bond dissociation enthalpies in kJ/mol, ±2 kJ/mol)

COC(=O)c1cccc(NCF)c1 + S -> COC(=O)S + FCNc1ccccc1: ΔH 29.0 kJ/mol
  broken: C-C in COC(=O)c1cccc(NCF)c1 451.1, S-H in S 380.5
  formed: C-S in COC(=O)S 331.8, C-H in FCNc1ccccc1 470.8